Relaxed molecules, calculated positions (Å). Atoms in the order of the SMILES, hydrogens last

22
C8H11FO2
C -2.50 0.50 -3.11
O -1.25 0.53 -2.42
C -1.33 0.27 -1.10
O -2.37 0.02 -0.54
C 0.00 0.33 -0.48
C 0.19 0.15 0.84
C -0.95 -0.09 1.80
F -0.49 -0.08 3.10
C 1.54 0.14 1.44
C 2.79 0.01 0.62
C 2.32 -1.16 1.43
H -2.97 -0.48 -3.00
H -3.17 1.26 -2.71
H -2.27 0.70 -4.15
H 0.83 0.52 -1.13
H -1.41 -1.06 1.61
H -1.72 0.67 1.70
H 1.63 0.70 2.36
H 3.66 0.55 0.96
H 2.70 -0.06 -0.45
H 1.88 -1.99 0.90
H 2.87 -1.42 2.33

SMILES: COC(=O)/C=C(\CF)C1CC1

---

25
C12H10O3
C -0.53 -0.60 -3.73
C -0.89 0.39 -2.91
C -0.69 0.26 -1.48
C -1.01 1.14 -0.50
C -1.66 2.46 -0.82
O -1.47 3.03 -1.87
O -2.45 2.97 0.12
C -0.85 0.73 0.91
O -1.64 1.13 1.77
C 0.26 -0.18 1.31
C 1.50 -0.16 0.67
C 2.52 -0.99 1.13
C 2.31 -1.83 2.21
C 1.07 -1.85 2.85
C 0.05 -1.02 2.41
H -0.09 -1.51 -3.35
H -0.67 -0.52 -4.80
H -1.32 1.31 -3.28
H -0.26 -0.69 -1.17
H -2.42 2.37 0.90
H 1.67 0.50 -0.16
H 3.49 -0.96 0.64
H 3.10 -2.48 2.55
H 0.91 -2.50 3.69
H -0.91 -1.00 2.91

SMILES: C=C/C=C(\C(=O)O)C(=O)c1ccccc1

---

18
C7H8BrNO
N 1.64 -1.54 2.03
C 0.87 -0.68 2.01
C -0.09 0.42 1.91
C -0.46 0.72 0.46
C 0.74 0.90 -0.50
C 0.78 -0.40 -1.34
C -0.66 -0.82 -1.47
Br -1.60 0.30 -2.78
C -1.26 -0.45 -0.13
O -2.17 -1.01 0.43
H -0.99 0.14 2.47
H 0.35 1.30 2.38
H -1.10 1.60 0.46
H 0.57 1.75 -1.15
H 1.67 1.06 0.04
H 1.28 -0.26 -2.30
H 1.31 -1.18 -0.78
H -0.86 -1.85 -1.75

SMILES: N#CC[C@H]1CC[C@H](Br)C1=O

---

22
C10H9FO2
O -1.39 -1.47 -0.57
C -1.98 -0.97 0.37
C -1.51 0.12 1.21
C -0.37 0.81 1.02
O -0.18 1.90 1.81
C 0.71 0.55 0.05
C 1.17 1.59 -0.75
C 2.22 1.39 -1.64
C 2.84 0.14 -1.70
C 2.40 -0.90 -0.89
C 1.33 -0.70 -0.02
C -3.35 -1.55 0.68
F -3.97 -0.96 1.77
H -2.17 0.46 2.00
H 0.72 2.23 1.67
H 0.68 2.56 -0.71
H 2.56 2.19 -2.27
H 3.66 -0.02 -2.38
H 2.88 -1.86 -0.94
H 0.98 -1.50 0.60
H -3.99 -1.41 -0.19
H -3.24 -2.61 0.88

SMILES: O=C(/C=C(/O)c1ccccc1)CF

---

13
C5H2F4N2
F -0.16 -0.72 2.86
C -0.14 -0.63 1.54
C -0.47 -1.75 0.78
C -0.43 -1.57 -0.58
N -0.11 -0.39 -1.15
C 0.18 0.58 -0.30
C 0.52 1.93 -0.90
F 1.01 1.82 -2.13
F 1.40 2.58 -0.16
F -0.59 2.68 -0.97
N 0.18 0.53 1.03
H -0.72 -2.69 1.24
H -0.67 -2.37 -1.26

SMILES: Fc1ccnc(C(F)(F)F)n1

---

21
C5H13NSSi
C 0.31 0.72 1.76
Si -0.60 0.32 0.18
C -1.64 1.78 -0.33
C -1.70 -1.17 0.41
C 0.61 0.03 -1.23
N 2.06 0.35 -1.12
C 1.64 -1.04 -1.31
S 1.75 -2.22 0.01
H 0.96 1.59 1.63
H -0.40 0.96 2.54
H 0.92 -0.11 2.10
H -1.02 2.67 -0.50
H -2.18 1.58 -1.25
H -2.37 2.03 0.44
H -2.46 -0.97 1.17
H -1.13 -2.05 0.72
H -2.22 -1.42 -0.52
H 0.22 0.33 -2.21
H 2.28 0.48 -0.14
H 1.89 -1.44 -2.28
H 3.07 -2.42 -0.07

SMILES: C[Si](C)(C)[C@H]1N[C@H]1S